Reaction enthalpies from bond strengths, calculated (isolated molecules, 298.15 K, bond dissociation enthalpies in kJ/mol, machine-learned potential, ±2 kJ/mol)

CSC1CCC(C(C)=O)C1 + hydrogen, [H][H] -> methane, C + CC(=O)C1CCC(S)C1
Broken: C-S in CSC1CCC(C(C)=O)C1 311, H-H in hydrogen, [H][H] 435
Formed: C-H in methane, C 438, S-H in CC(=O)C1CCC(S)C1 366
ΔH = 746 - 804 = -58 kJ/mol

CSC1CCC(C2CC2)C1 + hydrogen fluoride, F -> CSC1CCC(F)C1 + cyclopropane, C1CC1
Broken: C-C in CSC1CCC(C2CC2)C1 399, F-H in hydrogen fluoride, F 570
Formed: C-F in CSC1CCC(F)C1 471, C-H in cyclopropane, C1CC1 455
ΔH = 969 - 926 = 43 kJ/mol